Computed positions (pm) and forces (nN, ±0.014), a distorted molecule. Atoms in the order of the SMILES, hydrogens last

# COC[C@H]1C[C@@H]1C(C)=O

Energy above the relaxed shape: 279 zJ

C1: at (-289.0, -96.1, -125.9); force (0.212, -1.796, -9.354)
O2: at (-173.1, -83.7, -64.2); force (4.434, 3.234, 5.118)
C3: at (-172.4, 43.2, 13.9); force (8.210, -1.217, -4.537)
C4: at (-27.5, 48.7, 83.2); force (-9.191, 0.635, -0.007)
C5: at (13.1, -67.2, 153.1); force (4.982, -3.999, 1.673)
C6: at (91.6, -15.0, 32.4); force (1.183, 2.303, -0.536)
C7: at (211.5, 69.6, 57.8); force (2.901, -3.669, -4.354)
C8: at (318.1, 61.6, -59.2); force (0.845, 3.683, 3.601)
O9: at (236.7, 124.8, 159.8); force (-0.272, 1.690, 2.446)
H10: at (-301.5, -14.7, -200.2); force (0.166, -0.296, -0.492)
H11: at (-370.1, -81.5, -69.3); force (-5.182, -0.500, 4.224)
H12: at (-288.4, -193.4, -187.5); force (-0.531, 2.120, 1.945)
H13: at (-164.2, 130.2, -56.6); force (-1.430, -1.207, 0.442)
H14: at (-254.3, 47.6, 77.5); force (-2.054, 0.119, 2.138)
H15: at (-20.5, 134.3, 141.1); force (0.827, 2.876, 1.061)
H16: at (81.5, -63.8, 239.5); force (-1.462, 0.521, -0.238)
H17: at (-19.3, -166.2, 129.5); force (-1.402, -0.314, 0.109)
H18: at (78.4, -55.5, -64.2); force (0.324, -1.284, -1.038)
H19: at (341.8, -39.6, -81.8); force (0.332, -1.201, -0.180)
H20: at (410.6, 123.5, -27.9); force (-2.288, -2.003, -0.678)
H21: at (277.3, 110.2, -144.8); force (-0.601, 0.308, -1.343)